Reaction enthalpies from bond strengths (calculated, isolated molecules, 298.15 K, bond dissociation enthalpies in kcal/mol, machine-learned potential, ±0.5 kcal/mol)

NCc1ccno1 + water, O -> NCO + c1cnoc1; broken C-C in NCc1ccno1 103.9, O-H in water, O 118.6; formed C-O in NCO 92.4, C-H in c1cnoc1 118.9; ΔH 222.5 - 211.3 = 11.2 kcal/mol